## Isomers of C14H25N4O3P (computed, gas phase, 298.15 K, ±1.3 kJ/mol)

isomer: enthalpy above the lowest of these (kJ/mol)
COC(=O)N1C[C@@H](N)CN[C@H]1O[C@@H](C)c1cc(P(C)C)c[nH]1: 0
COC(=O)N1C[C@@H](N)CN[C@H]1O[C@H](C)c1cc(P(C)C)c[nH]1: 7
COC(=O)N1C[C@@H](N)CN[C@@H]1O[C@H](C)c1cc(P(C)C)c[nH]1: 14
COC(=O)N1C[C@@H](N)CN[C@@H]1O[C@@H](C)c1cc(P(C)C)c[nH]1: 14